**Reaction enthalpies from bond strengths (computed, gas phase, 298.15 K, bond dissociation enthalpies in kJ/mol, from a machine-learned potential, ±2 kJ/mol)**

O=C1C=CC=CC1c1cccs1 + bromine, BrBr -> 2-bromothiophene, Brc1cccs1 + O=C1C=CC=CC1Br
Broken: C-C in O=C1C=CC=CC1c1cccs1 313.7, Br-Br in bromine, BrBr 192.5
Formed: C-Br in 2-bromothiophene, Brc1cccs1 350.0, C-Br in O=C1C=CC=CC1Br 154.6
ΔH = 506.2 - 504.6 = 1.6 kJ/mol